## Electron affinities of radicals, computed (isolated molecules, 298.15 K, ±0.5 kcal/mol)

{"radical": "COCCC(C)[N]C(C)=O", "anion": "COCCC(C)[N-]C(C)=O", "electron_affinity_kcal_per_mol": 64.4}
{"radical": "[CH2]C(=O)NC(C)CCOC", "anion": "[CH2-]C(=O)NC(C)CCOC", "electron_affinity_kcal_per_mol": 34.8}